**Bonds broken and formed, computed (gas phase, 298.15 K, bond dissociation enthalpies in kcal/mol, from a machine-learned potential, ±0.5 kcal/mol)**

COCOCC1CC1 + F -> CF + OCOCC1CC1
Broken: C-O in COCOCC1CC1 83.1, F-H in F 136.3
Formed: C-F in CF 110.3, O-H in OCOCC1CC1 104.9
ΔH = 219.4 - 215.2 = 4.2 kcal/mol